# Conformers (calculated, gas phase, atoms numbered as in the SMILES, hydrogens last, machine-learned potential, ±0.1 kcal/mol)

## CC(=O)OC(=C=O)CC(N)=O

{"conformer": "1", "shape": "C1-C2-O4-C5 -178°; C2-O4-C5-C6 -65°; O4-C5-C8-C9 -72°; C5-C8-C9-N10 -22°; C8-C9-N10-H17 179°; hydrogen bond N10-H···O3 2.17 Å", "delta_e_kcal_per_mol": 0.00}
{"conformer": "2", "shape": "C1-C2-O4-C5 179°; C2-O4-C5-C6 100°; O4-C5-C8-C9 129°; C5-C8-C9-N10 -35°; C8-C9-N10-H17 -173°; hydrogen bond N10-H···O3 2.06 Å", "delta_e_kcal_per_mol": 1.33}
{"conformer": "3", "shape": "C1-C2-O4-C5 167°; C2-O4-C5-C6 90°; O4-C5-C8-C9 61°; C5-C8-C9-N10 86°; C8-C9-N10-H17 -164°", "delta_e_kcal_per_mol": 2.40}
{"conformer": "4", "shape": "C1-C2-O4-C5 169°; C2-O4-C5-C6 90°; O4-C5-C8-C9 61°; C5-C8-C9-N10 83°; C8-C9-N10-H17 -24°", "delta_e_kcal_per_mol": 2.40}

## CC(=O)OC(=C=O)CCC(=O)O

{"conformer": "1", "shape": "C1-C2-O4-C5 -172°; C2-O4-C5-C6 -97°; O4-C5-C8-C9 -79°; C5-C8-C9-C10 77°; C8-C9-C10-O11 9°", "delta_e_kcal_per_mol": 0.00}
{"conformer": "2", "shape": "C1-C2-O4-C5 -178°; C2-O4-C5-C6 -84°; O4-C5-C8-C9 -75°; C5-C8-C9-C10 -66°; C8-C9-C10-O11 -16°", "delta_e_kcal_per_mol": 0.39}
{"conformer": "3", "shape": "C1-C2-O4-C5 179°; C2-O4-C5-C6 109°; O4-C5-C8-C9 -67°; C5-C8-C9-C10 -71°; C8-C9-C10-O11 -14°", "delta_e_kcal_per_mol": 0.70}
{"conformer": "4", "shape": "C1-C2-O4-C5 176°; C2-O4-C5-C6 84°; O4-C5-C8-C9 66°; C5-C8-C9-C10 179°; C8-C9-C10-O11 -2°", "delta_e_kcal_per_mol": 1.46}
{"conformer": "5", "shape": "C1-C2-O4-C5 179°; C2-O4-C5-C6 92°; O4-C5-C8-C9 79°; C5-C8-C9-C10 71°; C8-C9-C10-O11 94°; hydrogen bond O12-H···O3 1.83 Å", "delta_e_kcal_per_mol": 1.47}

## CC(=O)OC(=C=O)CCCO

{"conformer": "1", "shape": "C1-C2-O4-C5 -177°; C2-O4-C5-C6 -107°; O4-C5-C8-C9 -156°; C5-C8-C9-C10 61°; C8-C9-C10-O11 53°; hydrogen bond O11-H···O3 2.03 Å", "delta_e_kcal_per_mol": 0.00}
{"conformer": "2", "shape": "C1-C2-O4-C5 -179°; C2-O4-C5-C6 -83°; O4-C5-C8-C9 -69°; C5-C8-C9-C10 -80°; C8-C9-C10-O11 52°; hydrogen bond O11-H···O3 2.03 Å", "delta_e_kcal_per_mol": 0.98}
{"conformer": "3", "shape": "C1-C2-O4-C5 -178°; C2-O4-C5-C6 -108°; O4-C5-C8-C9 60°; C5-C8-C9-C10 61°; C8-C9-C10-O11 58°", "delta_e_kcal_per_mol": 1.90}
{"conformer": "4", "shape": "C1-C2-O4-C5 177°; C2-O4-C5-C6 89°; O4-C5-C8-C9 66°; C5-C8-C9-C10 69°; C8-C9-C10-O11 -154°", "delta_e_kcal_per_mol": 2.23}
{"conformer": "5", "shape": "C1-C2-O4-C5 179°; C2-O4-C5-C6 108°; O4-C5-C8-C9 -58°; C5-C8-C9-C10 -64°; C8-C9-C10-O11 -58°", "delta_e_kcal_per_mol": 2.49}